Effects of one substituent (calculated, gas phase, 298.15 K, ±0.02 eV)

**Bond dissociation enthalpy**

| substituent | molecule | product | bond dissociation enthalpy (eV) |
| --- | --- | --- | --- |
| cyclopropyl | COP(=O)(O)OCC1CC1 | CO[P](=O)O + [O]CC1CC1 | 4.897 |
| 4-nitrophenyl | COP(=O)(O)OCc1ccc([N+](=O)[O-])cc1 | CO[P](=O)O + [O]Cc1ccc([N+](=O)[O-])cc1 | 4.904 |
| difluoromethyl | COP(=O)(O)OCC(F)F | CO[P](=O)O + [O]CC(F)F | 4.920 |
| methoxymethyl | COCCOP(=O)(O)OC | COCC[O] + CO[P](=O)O | 4.988 |
| aminomethyl | COP(=O)(O)OCCN | CO[P](=O)O + NCC[O] | 5.093 |

| substituent | molecule | product | bond dissociation enthalpy (eV) |
| --- | --- | --- | --- |
| phenyl | COC(=O)CC(=C=O)c1ccccc1 | [CH2]C(=O)OC + O=C=[C]c1ccccc1 | 3.444 |
| cyclopropyl | COC(=O)CC(=C=O)C1CC1 | [CH2]C(=O)OC + O=C=[C]C1CC1 | 3.531 |
| tert-butyl | COC(=O)CC(=C=O)C(C)(C)C | [CH2]C(=O)OC + CC(C)(C)[C]=C=O | 3.673 |
| H | COC(=O)CC=C=O | [CH2]C(=O)OC + [CH]=C=O | 3.787 |
| fluoro | COC(=O)CC(F)=C=O | [CH2]C(=O)OC + O=C=[C]F | 3.791 |

**Proton affinity**

| substituent | molecule | product | proton affinity (eV) |
| --- | --- | --- | --- |
| fluoro | C=CCCC(F)CN | C=CCCC(F)C[NH3+] | 9.611 |
| vinyl | C=CCCC(C=C)CN | C=CCCC(C=C)C[NH3+] | 9.697 |
| H | C=CCCCCN | C=CCCCC[NH3+] | 9.776 |
| trimethylsilyl | C=CCCC(CN)[Si](C)(C)C | C=CCCC(C[NH3+])[Si](C)(C)C | 9.899 |
| aminomethyl | C=CCCC(CN)CN | C=CCCC(CN)C[NH3+] | 10.232 |